Calculated acidities of CS(=O)(=O)c1cc(O)n[nH]1 (isolated molecules, 298.15 K, ±2 kJ/mol):

| ion formed | atom | deprotonation enthalpy (kJ/mol) |
| --- | --- | --- |
| CS(=O)(=O)c1cc(O)n[n-]1 | N | 1392.5 |
| CS(=O)(=O)c1cc([O-])n[nH]1 | O | 1426.6 |
| [CH2-]S(=O)(=O)c1cc(O)n[nH]1 | C | 1485.5 |